Computed forces (±9 meV/Å), one bond to hydrogen stretched or pressed. Atoms in the order of the SMILES, hydrogens last

molecule                             bond     relaxed length (Å)  length (Å)  force on H, away from its neighbour (meV/Å)  energy above the relaxed shape (meV)
C=C[C@H](S/C=C\CC(=O)O)c1ccc(Cl)cc1  C12–H27  1.081               1.190       -2763                                        165
CCC(=O)NCC(C)(C)C                    C1–H12   1.089               0.959       6363                                         363
CC(=O)/N=C\N                         C1–H8    1.089               1.415       -4542                                        1001
C=C/C=C/OCC(=C)Br                    C6–H15   1.094               1.312       -3764                                        506